Computed acidities (isolated molecules, 298.15 K, from a machine-learned potential, ±2 kJ/mol)

**Sc1ccc2ccc(Cc3ccccc3)cc2n1**

{"ion_formed": "[S-]c1ccc2ccc(Cc3ccccc3)cc2n1", "atom": "S", "deprotonation_enthalpy_kj_per_mol": 1401}

**CC(=O)C1CCN(S(C)(=O)=O)CC1**

{"ion_formed": "[CH2-]C(=O)C1CCN(S(C)(=O)=O)CC1", "atom": "C", "deprotonation_enthalpy_kj_per_mol": 1490}
{"ion_formed": "CC(=O)[C-]1CCN(S(C)(=O)=O)CC1", "atom": "C", "deprotonation_enthalpy_kj_per_mol": 1493}
{"ion_formed": "[CH2-]S(=O)(=O)N1CCC(C(C)=O)CC1", "atom": "C", "deprotonation_enthalpy_kj_per_mol": 1517}

**O=[N+]([O-])C1CNCS1**

{"ion_formed": "O=[N+]([O-])[C-]1CNCS1", "atom": "C", "deprotonation_enthalpy_kj_per_mol": 1471}

**Cc1cc(C(=O)O)nc(C(C)(C)C)c1Cl**

{"ion_formed": "Cc1cc(C(=O)[O-])nc(C(C)(C)C)c1Cl", "atom": "O", "deprotonation_enthalpy_kj_per_mol": 1429}

**O=C(O)c1ccns1**

{"ion_formed": "O=C([O-])c1ccns1", "atom": "O", "deprotonation_enthalpy_kj_per_mol": 1383}